**Electron affinities of radicals, computed (isolated molecules, 298.15 K, ±0.03 eV)**

radical: anion, electron affinity (eV)
- CC(C)(C)[C](N)C(=O)O: CC(C)(C)[C-](N)C(=O)O, 1.052
- CC(=O)O[C](N)C(=O)O: CC(=O)O[C-](N)C(=O)O, 1.572
- CC(=O)NN[C](C(=O)O)c1ccc(N)cc1: CC(=O)NN[C-](C(=O)O)c1ccc(N)cc1, 2.024
- CC(=O)NNC(C(=O)O)c1ccc([NH])cc1: CC(=O)NNC(C(=O)O)c1ccc([NH-])cc1, 2.157
- [CH2]C(=O)OC(NOc1ccccc1)C(=O)O: [CH2-]C(=O)OC(NOc1ccccc1)C(=O)O, 2.276
- [CH2]C(=O)OC(N)C(=O)O: [CH2-]C(=O)OC(N)C(=O)O, 2.300
- [CH2]C(=O)NNC(C(=O)O)c1ccc(N)cc1: [CH2-]C(=O)NNC(C(=O)O)c1ccc(N)cc1, 2.307
- CC(=O)N[N]C(C(=O)O)c1ccc(C#N)cc1: CC(=O)N[N-]C(C(=O)O)c1ccc(C#N)cc1, 2.412
- CC(=O)[N]NC(C(=O)O)c1ccc(N)cc1: CC(=O)[N-]NC(C(=O)O)c1ccc(N)cc1, 2.533
- CC(=O)NN[C](C(=O)O)c1ccc(C#N)cc1: CC(=O)NN[C-](C(=O)O)c1ccc(C#N)cc1, 2.625
- CC(=O)[N]NC(C(=O)O)c1ccc(C#N)cc1: CC(=O)[N-]NC(C(=O)O)c1ccc(C#N)cc1, 2.985
- [CH2]C(=O)OC(NCl)C(=O)O: [CH2-]C(=O)OC(NCl)C(=O)O, 3.109
- CC(=O)OC(N)C([O])=O: CC(=O)OC(N)C(=O)[O-], 3.857
- CC(=O)NNC(C([O])=O)c1ccc(N)cc1: CC(=O)NNC(C(=O)[O-])c1ccc(N)cc1, 4.036
- CC(=O)OC(NOc1ccccc1)C([O])=O: CC(=O)OC(NOc1ccccc1)C(=O)[O-], 4.283
- CC(=O)OC(NCl)C([O])=O: CC(=O)OC(NCl)C(=O)[O-], 4.283
- CC(=O)NNC(C([O])=O)c1ccc(C#N)cc1: CC(=O)NNC(C(=O)[O-])c1ccc(C#N)cc1, 4.481